Enthalpies of homolysis, calculated (isolated molecules, 298.15 K, ±2 kJ/mol)

**C#CC(CO)Cc1ccc(C(F)(F)F)cc1**

bond	radicals formed	enthalpy of homolysis (kJ/mol)
C-C	[C]#C + OC[CH]Cc1ccc(C(F)(F)F)cc1	524.3
C-C	C#C[CH]Cc1ccc(C(F)(F)F)cc1 + [CH2]O	322.9
C-O	C#CC([CH2])Cc1ccc(C(F)(F)F)cc1 + [OH] (hydroxyl radical)	405.1
C-C	C#C[CH]CO + [CH2]c1ccc(C(F)(F)F)cc1	285.8
C-C	C#CC([CH2])CO + FC(F)(F)c1cc[c]cc1	439.0
C-C	C#CC(CO)Cc1cc[c]cc1 + F[C](F)F	464.0
C-F	C#CC(CO)Cc1ccc([C](F)F)cc1 + [F] (fluorine atom)	502.7
C-H	[C]#CC(CO)Cc1ccc(C(F)(F)F)cc1 + [H] (hydrogen atom)	556.6
C-H	C#C[C](CO)Cc1ccc(C(F)(F)F)cc1 + [H] (hydrogen atom)	371.0
C-H	C#CC([CH]O)Cc1ccc(C(F)(F)F)cc1 + [H] (hydrogen atom)	403.5
O-H	C#CC(C[O])Cc1ccc(C(F)(F)F)cc1 + [H] (hydrogen atom)	444.0
C-H	C#CC([CH]c1ccc(C(F)(F)F)cc1)CO + [H] (hydrogen atom)	376.7
C-H	C#CC(CO)Cc1[c]cc(C(F)(F)F)cc1 + [H] (hydrogen atom)	475.2
C-H	C#CC(CO)Cc1c[c]c(C(F)(F)F)cc1 + [H] (hydrogen atom)	477.2

**C#CC(CO)Cc1ccc(C)cc1**

bond	radicals formed	enthalpy of homolysis (kJ/mol)
C-C	[C]#C + Cc1ccc(C[CH]CO)cc1	525.3
C-C	C#C[CH]Cc1ccc(C)cc1 + [CH2]O	322.6
C-O	C#CC([CH2])Cc1ccc(C)cc1 + [OH] (hydroxyl radical)	405.0
C-C	C#C[CH]CO + [CH2]c1ccc(C)cc1	285.0
C-C	C#CC([CH2])CO + Cc1cc[c]cc1	437.6
C-C	C#CC(CO)Cc1cc[c]cc1 + [CH3] (methyl radical)	432.2
C-H	[C]#CC(CO)Cc1ccc(C)cc1 + [H] (hydrogen atom)	555.5
C-H	C#C[C](CO)Cc1ccc(C)cc1 + [H] (hydrogen atom)	371.3
C-H	C#CC([CH]O)Cc1ccc(C)cc1 + [H] (hydrogen atom)	403.3
O-H	C#CC(C[O])Cc1ccc(C)cc1 + [H] (hydrogen atom)	443.5
C-H	C#CC([CH]c1ccc(C)cc1)CO + [H] (hydrogen atom)	372.7
C-H	C#CC(CO)Cc1[c]cc(C)cc1 + [H] (hydrogen atom)	469.6
C-H	C#CC(CO)Cc1c[c]c(C)cc1 + [H] (hydrogen atom)	470.4
C-H	C#CC(CO)Cc1ccc([CH2])cc1 + [H] (hydrogen atom)	373.7

**C#CCC(C)CO**

bond	radicals formed	enthalpy of homolysis (kJ/mol)
C-C	[C]#C + [CH2]C(C)CO	526.6
C-C	C#C[CH2] + C[CH]CO	327.9
C-C	C#CC[CH]CO + [CH3] (methyl radical)	378.6
C-C	C#CC[CH]C + [CH2]O	362.8
C-O	C#CCC([CH2])C + [OH] (hydroxyl radical)	396.7
C-H	[C]#CCC(C)CO + [H] (hydrogen atom)	555.7
C-H	C#C[CH]C(C)CO + [H] (hydrogen atom)	371.2
C-H	C#CC[C](C)CO + [H] (hydrogen atom)	412.6
C-H	C#CCC([CH2])CO + [H] (hydrogen atom)	427.2
C-H	C#CCC(C)[CH]O + [H] (hydrogen atom)	398.0
O-H	C#CCC(C)C[O] + [H] (hydrogen atom)	438.4